Electron affinities of radicals (computed, gas phase, 298.15 K, ±3 kJ/mol)

{"radical": "C#Cc1cccc(C(=O)O[CH]S(C)(=O)=O)c1", "anion": "C#Cc1cccc(C(=O)O[CH-]S(C)(=O)=O)c1", "electron_affinity_kj_per_mol": 228.7}
{"radical": "C#Cc1cccc(C(=O)OCS([CH2])(=O)=O)c1", "anion": "C#Cc1cccc(C(=O)OCS([CH2-])(=O)=O)c1", "electron_affinity_kj_per_mol": 252.8}
{"radical": "[C]#Cc1cccc(C(=O)OCOC)c1", "anion": "[C-]#Cc1cccc(C(=O)OCOC)c1", "electron_affinity_kj_per_mol": 329.7}
{"radical": "[C]#Cc1cccc(C(=O)OCSC)c1", "anion": "[C-]#Cc1cccc(C(=O)OCSC)c1", "electron_affinity_kj_per_mol": 331.8}
{"radical": "[C]#Cc1cccc(C(=O)OCS(C)(=O)=O)c1", "anion": "[C-]#Cc1cccc(C(=O)OCS(C)(=O)=O)c1", "electron_affinity_kj_per_mol": 349.6}